## Conformers of O=C(Nc1ccc2sccc2c1)[C@H]1C[C@@H](O)C[C@]1(Cl)Br, calculated (isolated molecules, atoms numbered as in the SMILES, hydrogens last, from a machine-learned potential, ±0.4 kJ/mol)

conformer: shape | relative energy (kJ/mol)
- 1: O1-C2-N3-C4 -6°; C2-N3-C4-C5 -164°; O1-C2-C13-C14 -31°; C14-C15-O16-H31 53°; hydrogen bond O16-H···O1 2.00 Å | 0.0
- 2: O1-C2-N3-C4 -6°; C2-N3-C4-C5 17°; O1-C2-C13-C14 -33°; C14-C15-O16-H31 55°; hydrogen bond O16-H···O1 2.02 Å | 2.1
- 3: O1-C2-N3-C4 2°; C2-N3-C4-C5 -178°; O1-C2-C13-C14 146°; C14-C15-O16-H31 -179°; hydrogen bond N3-H···O16 1.98 Å | 15.5
- 4: O1-C2-N3-C4 -4°; C2-N3-C4-C5 -176°; O1-C2-C13-C14 -2°; C14-C15-O16-H31 -55° | 18.4